Calculated isomers (gas phase, 298.15 K)

C13H14F3NO (±0.3 kcal/mol)

{"isomer": "C=C[C@H](O/C=C/CN)c1ccc(C(F)(F)F)cc1", "relative_enthalpy_kcal_per_mol": 0.0}
{"isomer": "C=C[C@H](O/C=C\\CN)c1ccc(C(F)(F)F)cc1", "relative_enthalpy_kcal_per_mol": 0.5}

C10H11N3 (±0.2 kcal/mol)

{"isomer": "N#Cc1ccc([C@H]2N[C@@H]2CN)cc1", "relative_enthalpy_kcal_per_mol": 0.0}
{"isomer": "N#Cc1ccc([C@H]2N[C@H]2CN)cc1", "relative_enthalpy_kcal_per_mol": 1.1}

C9H15NO2 (±0.2 kcal/mol)

{"isomer": "COC(=O)CN(C)/C=C/C1CC1", "relative_enthalpy_kcal_per_mol": 0.0}
{"isomer": "COC(=O)CN(C)/C=C\\C1CC1", "relative_enthalpy_kcal_per_mol": 2.2}

C16H20O (±0.7 kcal/mol)

{"isomer": "COc1ccc([C@H]2CCC=C2C2CCC2)cc1", "relative_enthalpy_kcal_per_mol": 0.0}
{"isomer": "C=CO[C@H](/C=C/c1ccc(C)cc1)C1CCC1", "relative_enthalpy_kcal_per_mol": 11.7}
{"isomer": "C=C[C@H](O/C=C\\Cc1ccccc1)C1CCC1", "relative_enthalpy_kcal_per_mol": 16.8}

C12H9F3N4O3 (±0.3 kcal/mol)

{"isomer": "CC(=O)Nc1cc(/C=C/C(F)(F)F)nc(Oc2ccno2)n1", "relative_enthalpy_kcal_per_mol": 0.0}
{"isomer": "CC(=O)Nc1cc(/C=C\\C(F)(F)F)nc(Oc2ccno2)n1", "relative_enthalpy_kcal_per_mol": 5.6}

C5H12BrPS (±0.4 kcal/mol)

{"isomer": "CP(C)CC[C@H](S)Br", "relative_enthalpy_kcal_per_mol": 0.0}
{"isomer": "CS[C@H](Br)CP(C)C", "relative_enthalpy_kcal_per_mol": 0.3}

C4H8O2S (±0.3 kcal/mol)

{"isomer": "O=C[C@H](CO)CS", "relative_enthalpy_kcal_per_mol": 0.0}
{"isomer": "CO[C@H](C=O)CS", "relative_enthalpy_kcal_per_mol": 10.4}

C9H10F2S (±0.2 kcal/mol)

{"isomer": "C#CC/C=C/S[C@H](C=C)C(F)F", "relative_enthalpy_kcal_per_mol": 0.0}
{"isomer": "C#CC/C=C\\S[C@H](C=C)C(F)F", "relative_enthalpy_kcal_per_mol": 0.7}